Relaxed molecules: computed positions (bohr); atoms in no particular order

{"atoms": ["H", "C", "H", "H", "O", "H", "C", "F", "H", "C", "H", "H", "C", "O", "H", "C", "C", "C", "C", "C", "H", "H", "H"],
 "positions": [[-6.16, -0.345, -9.038], [-2.814, -0.116, -6.768], [0.46, -1.919, -3.291], [-1.816, -1.783, -7.416], [0.616, -0.174, 8.85], [3.34, -2.448, 11.264], [-4.69, 1.005, -8.53], [-3.509, 1.71, -10.777], [5.396, 0.78, 5.907], [1.601, -0.359, 1.426], [-1.206, 2.372, 0.22], [-5.558, 2.688, -7.72], [-0.161, 0.708, -0.37], [4.191, -2.292, 9.658], [4.608, -2.271, 4.919], [-2.346, 0.834, -4.466], [1.975, 0.588, 3.745], [3.803, -0.501, 5.594], [-0.571, -0.251, -2.692], [2.637, -0.939, 8.155], [0.908, 2.223, 4.357], [-3.352, 2.515, -3.858], [2.648, -2.02, 0.833]]}

Bonds of each atom but hydrogen, with their lengths:
C2: H4 2.048, C7 2.807, C16 2.534
O5: C20 2.270
C7: H1 2.059, C2 2.807, F8 2.635, H12 2.060
F8: C7 2.635
C10: C13 2.733, C17 2.533, H23 2.051
C13: C10 2.733, H11 2.052, C19 2.545
O14: H6 1.824, C20 2.550
C16: C2 2.534, C19 2.734, H22 2.051
C17: C10 2.533, C18 2.819, H21 2.046
C18: H9 2.068, H15 2.058, C17 2.819, C20 2.848
C19: H3 2.050, C13 2.545, C16 2.734
C20: O5 2.270, O14 2.550, C18 2.848

Double bonds: C2=C16, O5=C20, C10=C17, C13=C19

SMILES: O=C(O)C/C=C/C=C/C=C/CF

Atoms in the order of the SMILES: O5, C20, O14, C18, C17, C10, C13, C19, C16, C2, C7, F8


{"atoms": ["H", "C", "H", "H", "O", "C", "H", "H", "H", "C", "C", "C", "H", "H", "C", "H", "H", "H", "O", "H", "C", "H", "C", "H", "C", "O"],
 "positions": [[-1.188, -2.774, 7.095], [0.294, -0.557, 1.215], [0.506, -5.788, 0.888], [2.466, 2.215, 3.213], [-1.271, -0.633, -0.464], [-1.246, -1.465, 5.508], [-0.573, 0.367, 6.166], [-1.904, -0.545, -6.017], [3.07, 5.065, -0.543], [-1.576, 1.326, -6.812], [-1.006, 3.114, -4.696], [1.404, 2.572, -3.189], [-0.592, -6.395, 3.983], [-0.188, 4.538, -0.038], [-0.63, -5.042, 2.432], [4.058, 0.661, 0.76], [0.053, 1.176, -8.059], [-2.566, -4.861, 1.763], [-2.281, 4.933, -4.152], [-3.234, 1.969, -7.834], [0.351, -2.491, 3.322], [2.307, -2.664, 3.964], [2.253, 1.522, 1.283], [-3.205, -1.26, 4.907], [1.585, 3.635, -0.546], [3.105, 1.378, -4.15]]}

Bonds of each atom but hydrogen, with their lengths:
C2: O5 2.297, C21 2.861, C23 2.857
O5: C2 2.297
C6: H1 2.058, H7 2.060, C21 2.895, H24 2.059
C10: H8 2.059, C11 2.828, H17 2.057, H20 2.051
C11: C10 2.828, C12 2.894, O19 2.287
C12: C11 2.894, C25 2.855, O26 2.290
C15: H3 2.057, H13 2.059, H18 2.056, C21 2.874
O19: C11 2.287
C21: C2 2.861, C6 2.895, C15 2.874, H22 2.066
C23: C2 2.857, H4 2.062, H16 2.067, C25 2.873
C25: H9 2.062, C12 2.855, H14 2.054, C23 2.873
O26: C12 2.290

Double bonds: C2=O5, C11=O19, C12=O26

SMILES: CC(=O)C(=O)CCC(=O)C(C)C

Atoms in the order of the SMILES: C10, C11, O19, C12, O26, C25, C23, C2, O5, C21, C15, C6


{"atoms": ["H", "H", "C", "H", "C", "F", "H", "H", "H", "C", "H", "H", "H", "H", "F", "C", "C"],
 "positions": [[0.184, -0.629, 3.063], [-0.575, 4.88, -1.27], [2.42, 0.64, -1.515], [-1.549, 0.397, -2.298], [-0.335, 0.85, -0.695], [-3.459, -0.842, 2.035], [1.601, -4.133, 0.589], [0.257, 4.006, 1.835], [-1.297, -5.017, 2.054], [-0.424, -3.772, 0.669], [2.854, 2.105, -2.894], [3.686, 0.905, 0.093], [-2.899, 3.678, 0.8], [2.833, -1.179, -2.38], [-1.44, -4.337, -1.674], [-0.921, -1.058, 1.365], [-0.934, 3.511, 0.224]]}

Bonds of each atom but hydrogen, with their lengths:
C3: C5 2.882, H11 2.058, H12 2.064, H14 2.056
C5: C3 2.882, H4 2.061, C16 2.868, C17 2.878
F6: C16 2.634
C10: H7 2.058, H9 2.057, F15 2.616, C16 2.846
F15: C10 2.616
C16: H1 2.071, C5 2.868, F6 2.634, C10 2.846
C17: H2 2.058, C5 2.878, H8 2.064, H13 2.054

SMILES: CC(C)[C@@H](F)CF

Atoms in the order of the SMILES: C3, C5, C17, C16, F6, C10, F15


{"atoms": ["C", "H", "C", "H", "C", "H", "Cl", "H", "C", "H", "H", "C", "H", "C", "H", "H", "H", "H"],
 "positions": [[3.104, 2.477, -0.564], [2.649, -1.38, 0.5], [-0.503, 0.655, 2.083], [-4.383, -0.75, 2.051], [-2.481, -1.438, 1.676], [0.849, -1.345, -3.805], [5.055, 3.301, 2.077], [-1.444, -4.234, -1.163], [1.447, 0.226, -0.001], [1.966, 4.137, -0.987], [-1.141, 1.195, -2.973], [-2.164, -2.306, -1.101], [-1.357, 2.515, 1.801], [-0.209, -0.504, -2.253], [0.32, 0.636, 3.966], [-3.939, -2.291, -2.14], [4.382, 2.118, -2.132], [-2.149, -3.009, 2.962]]}

Bonds of each atom but hydrogen, with their lengths:
C1: Cl7 3.385, C9 2.851, H10 2.057, H17 2.054
C3: C5 2.908, C9 2.886, H13 2.066, H15 2.055
C5: C3 2.908, H4 2.057, C12 2.927, H18 2.057
Cl7: C1 3.385
C9: C1 2.851, H2 2.068, C3 2.886, C14 2.889
C12: C5 2.927, H8 2.059, C14 2.898, H16 2.057
C14: H6 2.058, C9 2.889, H11 2.067, C12 2.898

SMILES: ClCC1CCCC1

Atoms in the order of the SMILES: Cl7, C1, C9, C14, C12, C5, C3


{"atoms": ["N", "C", "H", "O", "O", "H", "C", "H", "H", "H", "C", "H", "O", "H", "O", "C", "H", "C", "O", "C", "C", "H", "N", "C", "C", "H", "C"],
 "positions": [[-0.56, -0.959, 0.542], [2.792, 4.194, -6.097], [-7.041, -3.752, 8.083], [8.948, 6.37, -4.616], [-5.138, -6.423, 5.946], [7.131, 3.821, -1.383], [-5.361, -4.952, 8.174], [-3.691, -3.785, 8.469], [-5.559, -6.271, 9.732], [-2.529, -0.183, -2.727], [5.378, 3.485, -2.364], [3.713, 1.167, 0.515], [-2.761, -2.336, 1.106], [-5.371, -6.23, 2.157], [6.626, 7.023, -7.925], [3.478, 2.019, -1.325], [-6.611, -3.562, 3.725], [4.997, 4.546, -4.735], [-0.823, -3.584, 4.748], [0.901, 2.716, -5.036], [-5.092, -4.969, 3.76], [2.585, 5.056, -7.932], [7.013, 6.099, -5.845], [-0.816, 0.074, -1.624], [1.227, 1.624, -2.659], [-0.838, 2.409, -6.063], [-2.601, -3.594, 3.374]]}

Bonds of each atom but hydrogen, with their lengths:
N1: O13 2.657, C24 2.413
C2: C18 2.616, C20 2.624, H22 2.038
O4: N23 2.308
O5: C7 2.679, C21 2.626
C7: H3 2.067, O5 2.679, H8 2.059, H9 2.051
C11: H6 2.037, C16 2.615, C18 2.625
O13: N1 2.657, C27 2.598
O15: N23 2.309
C16: C11 2.615, H12 2.041, C25 2.646
C18: C2 2.616, C11 2.625, N23 2.776
O19: C27 2.247
C20: C2 2.624, C25 2.636, H26 2.043
C21: O5 2.626, H14 2.059, H17 2.071, C27 2.871
N23: O4 2.308, O15 2.309, C18 2.776
C24: N1 2.413, H10 2.054, C25 2.765
C25: C16 2.646, C20 2.636, C24 2.765
C27: O13 2.598, O19 2.247, C21 2.871

Double bonds: N1=C24, O4=N23, O19=C27
Aromatic bonds: C2:C18, C2:C20, C11:C16, C11:C18, C16:C25, C20:C25

SMILES: COCC(=O)O/N=C/c1ccc([N+](=O)[O-])cc1

Atoms in the order of the SMILES: C7, O5, C21, C27, O19, O13, N1, C24, C25, C20, C2, C18, N23, O4, O15, C11, C16


{"atoms": ["H", "S", "H", "O", "H", "H", "C", "C", "H", "H", "C", "C", "H", "H", "C", "C", "H", "C", "H", "C", "C", "H", "C", "C", "O", "C", "C", "H"],
 "positions": [[-1.759, 0.823, 5.66], [-4.017, -1.398, -6.334], [-2.004, -5.372, -6.407], [-3.92, 0.763, -7.966], [7.387, 2.668, 5.385], [-0.235, -2.999, -8.065], [0.694, 1.81, -1.314], [-3.0, -1.936, -1.305], [-0.209, 2.274, -5.257], [5.101, 2.789, 9.468], [4.101, 1.683, 3.238], [1.533, 1.791, 7.812], [-3.024, -4.311, -9.448], [-4.461, -3.363, -1.332], [0.153, 0.519, 0.928], [4.105, 2.328, 7.746], [5.117, 1.604, 1.467], [-0.579, 1.244, -3.533], [2.086, 3.307, -1.299], [1.518, 1.137, 3.285], [-2.415, -0.638, -3.515], [0.521, 1.849, 9.585], [-1.711, -1.353, 0.902], [5.385, 2.267, 5.451], [-6.385, -2.536, -5.677], [-2.099, -3.773, -7.691], [0.25, 1.197, 5.601], [-2.136, -2.377, 2.619]]}

Bonds of each atom but hydrogen, with their lengths:
S2: O4 2.710, C21 3.330, O25 2.708, C26 3.341
O4: S2 2.710
C7: C15 2.643, C18 2.620, H19 2.044
C8: H14 2.042, C21 2.629, C23 2.621
C11: H17 2.043, C20 2.640, C24 2.624
C12: C16 2.628, H22 2.042, C27 2.624
C15: C7 2.643, C20 2.793, C23 2.642
C16: H10 2.042, C12 2.628, C24 2.629
C18: C7 2.620, H9 2.042, C21 2.629
C20: C11 2.640, C15 2.793, C27 2.641
C21: S2 3.330, C8 2.629, C18 2.629
C23: C8 2.621, C15 2.642, H28 2.044
C24: H5 2.043, C11 2.624, C16 2.629
O25: S2 2.708
C26: S2 3.341, H3 2.053, H6 2.053, H13 2.057
C27: H1 2.044, C12 2.624, C20 2.641

Double bonds: S2=O4, S2=O25
Aromatic bonds: C7:C15, C7:C18, C8:C21, C8:C23, C11:C20, C11:C24, C12:C16, C12:C27, C15:C23, C16:C24, C18:C21, C20:C27

SMILES: CS(=O)(=O)c1ccc(-c2ccccc2)cc1

Atoms in the order of the SMILES: C26, S2, O4, O25, C21, C8, C23, C15, C20, C27, C12, C16, C24, C11, C7, C18


{"atoms": ["H", "H", "H", "O", "H", "O", "C", "C", "C", "C", "H", "H", "H", "H", "C", "C", "C", "O", "H", "H", "H", "N", "H", "H", "C", "H", "H"],
 "positions": [[0.104, -7.995, 1.924], [0.551, 4.428, -6.191], [1.406, 7.102, -1.332], [2.471, -4.776, 1.987], [1.042, -3.443, 5.505], [-1.826, 3.773, 0.623], [2.652, 5.556, -1.92], [0.138, 2.181, -0.304], [-1.753, -1.75, 1.588], [0.087, -5.995, 2.366], [0.601, -1.64, -1.65], [3.707, 6.155, -3.582], [-2.468, -0.42, -2.085], [-2.349, 3.043, 2.207], [-0.506, 3.726, -4.572], [-0.861, -0.468, -0.788], [-2.208, -4.573, 1.442], [-2.079, -0.622, 3.565], [3.989, 5.175, -0.405], [1.634, 2.049, 1.117], [2.639, -6.537, 5.597], [1.269, 3.254, -2.521], [-1.434, 1.984, -5.142], [-1.952, 5.117, -4.07], [1.582, -5.153, 4.525], [-3.83, -5.049, 2.619], [-2.608, -5.119, -0.504]]}

Bonds of each atom but hydrogen, with their lengths:
O4: C10 2.704, C25 2.715
O6: C8 2.693, H14 1.821
C7: H3 2.071, H12 2.058, H19 2.056, N22 2.752
C8: O6 2.693, C16 2.872, H20 2.068, N22 2.710
C9: C16 2.843, C17 2.863, O18 2.299
C10: H1 2.048, O4 2.704, C17 2.854, C25 2.758
C15: H2 2.057, N22 2.753, H23 2.054, H24 2.068
C16: C8 2.872, C9 2.843, H11 2.063, H13 2.066
C17: C9 2.863, C10 2.854, H26 2.060, H27 2.060
O18: C9 2.299
N22: C7 2.752, C8 2.710, C15 2.753
C25: O4 2.715, H5 2.044, C10 2.758, H21 2.045

Double bond: C9=O18

SMILES: CN(C)[C@@H](O)CC(=O)C[C@@H]1CO1

Atoms in the order of the SMILES: C15, N22, C7, C8, O6, C16, C9, O18, C17, C10, C25, O4


{"atoms": ["Si", "H", "H", "C", "H", "C", "H", "C", "H", "H", "H", "H", "H", "C", "N", "O"],
 "positions": [[-1.327, -0.789, 4.967], [3.135, -0.442, 3.803], [1.487, 2.346, 3.006], [0.414, 0.742, -1.661], [-3.688, 0.351, 4.015], [1.4, 0.286, 2.953], [-0.841, 3.032, -5.723], [1.132, -0.652, 0.316], [-0.922, -0.003, 7.612], [1.472, -2.644, -0.036], [-0.782, 0.514, -7.811], [-1.542, -3.566, 4.856], [0.034, 2.746, -1.458], [0.134, -0.438, -4.193], [-0.626, 1.181, -6.044], [0.525, -2.668, -4.603]]}

Bonds of each atom but hydrogen, with their lengths:
Si1: H5 2.789, C6 3.556, H9 2.789, H12 2.788
C4: C8 2.523, H13 2.050, C14 2.807
C6: Si1 3.556, H2 2.065, H3 2.063, C8 2.812
C8: C4 2.523, C6 2.812, H10 2.051
C14: C4 2.807, N15 2.574, O16 2.301
N15: H7 1.891, H11 1.895, C14 2.574
O16: C14 2.301

Double bonds: C4=C8, C14=O16

SMILES: NC(=O)/C=C/C[SiH3]

Atoms in the order of the SMILES: N15, C14, O16, C4, C8, C6, Si1